Vibrations of NC/C=C/c1cccc(F)c1, C9H10FN (calculated, gas phase, harmonic):

Vibrational wavenumbers, cm⁻¹: 21, 77, 105, 126, 238, 252, 270, 328, 340, 426, 459, 500, 525, 604, 612, 694, 762, 789, 833, 861, 886, 902, 914, 982, 986, 993, 1019, 1073, 1095, 1098, 1168, 1176, 1184, 1267, 1300, 1321, 1341, 1343, 1383, 1392, 1485, 1495, 1523, 1635, 1659, 1665, 1702, 3046, 3092, 3136, 3143, 3184, 3202, 3212, 3221, 3498, 3584
Zero-point energy: 107.4 kcal/mol
Entropy at 298.15 K (vibrations below 60 cm^-1 counted as 60): 420.3 J/(mol K)
Rotational constants (GHz): 2.390, 0.497, 0.422